# Isomers, calculated (gas phase, 298.15 K)

## C13H14O2 (±3 kJ/mol)

isomer	relative enthalpy (kJ/mol)
O=C(Cc1ccccc1)C(=O)C1CCC1	133
CC(=O)/C=C/c1cccc(CC(C)=O)c1	65
CC(C)(C)c1cc(=O)c2ccccc2o1	16
O=C(O)C1=CCC[C@H]1Cc1ccccc1	0

## C12H13F (±1 kJ/mol)

isomer	relative enthalpy (kJ/mol)
C=C(C)C/C=C\c1ccc(F)cc1	4
C=C(C)C/C=C/c1ccc(F)cc1	0

## C6H7NO (±1.5 kJ/mol)

isomer	relative enthalpy (kJ/mol)
C#C[C@H](CC=C)N=O	459
C#CC[C@H](C=C)N=O	452
C#CCCOCC#N	258
CC#CC1=NCCO1	206
c1ccn([C@H]2CO2)c1	164
N#CC[C@H]1C=COC1	107
OCc1ccncc1	35
CC(=O)n1cccc1	0

## C18H30N2O2S2 (±1.4 kJ/mol)

isomer	relative enthalpy (kJ/mol)
CC(C)(C)[C@]1(Cc2ccc(S(N)(=O)=O)[nH]2)CC[C@H]2CCSC[C@H]2C1	22
CC(C)(C)[C@]1(Cc2ccc(S(N)(=O)=O)[nH]2)CC[C@@H]2CCSC[C@H]2C1	17
CC(C)(C)[C@]1(Cc2ccc(S(N)(=O)=O)[nH]2)CC[C@@H]2CCSC[C@@H]2C1	11
CC(C)(C)[C@]1(Cc2ccc(S(N)(=O)=O)[nH]2)CC[C@H]2CCSC[C@@H]2C1	0

## C15H21N (±1.1 kJ/mol)

isomer	relative enthalpy (kJ/mol)
CN(C)c1ccc(/C=C\C2CCCC2)cc1	8
CN(C)c1ccc(/C=C/C2CCCC2)cc1	0

## C7H9NO3 (±0.9 kJ/mol)

isomer	relative enthalpy (kJ/mol)
C#CCC(=O)O/N=C\CCO	12
C#CCC(=O)O/N=C/CCO	0